## Geometry (computed, isolated molecules, Å, at the energy minimum)

19
C6H8F4O
F 0.62 1.62 -2.76
H -1.78 1.38 0.29
H -0.46 0.05 -1.27
C 0.67 -0.90 0.28
C 0.03 0.34 -0.33
C -1.53 -0.58 1.27
F 2.16 0.31 -2.07
H 1.31 -1.45 -0.41
H -0.95 -2.26 -0.02
H -0.22 -2.35 1.58
F 1.46 -0.49 1.35
H -0.48 1.32 1.48
C -1.00 0.75 0.71
H -1.58 -0.55 2.36
O 0.94 1.42 -0.57
C -0.53 -1.67 0.80
F 2.37 2.44 -1.81
H -2.53 -0.80 0.91
C 1.51 1.44 -1.78

Structure: F[C@H]1CCC[C@H]1OC(F)(F)F

23
C6H10O5S2
H -1.80 -1.11 -2.32
O -2.30 2.06 0.39
H 2.45 -0.21 -2.19
H 0.14 0.23 -2.05
H -1.73 -1.70 -0.64
S 0.01 0.01 1.61
O -2.43 0.22 -0.89
C 2.52 -0.76 -1.25
C -0.37 1.32 2.73
C -1.56 -0.85 -1.30
S 1.01 -1.70 -1.03
O 1.42 -0.25 1.68
C -0.15 -0.30 -1.14
H 0.33 1.60 -0.10
H -0.17 0.90 3.72
H -1.41 1.61 2.62
O 0.77 -2.41 -2.31
H 3.33 -1.48 -1.31
C -1.78 1.11 -0.12
O -0.93 -1.05 1.80
H 0.30 2.15 2.53
C -0.31 0.72 -0.01
H 2.67 -0.10 -0.39

Structure: C[S@](=O)[C@H]1COC(=O)[C@H]1S(C)(=O)=O

23
C6H10O5S2
O -0.88 -1.74 1.59
H -0.38 -2.85 -1.70
O -2.21 1.20 0.26
H -1.35 1.09 2.12
C -1.14 1.53 1.16
C -0.91 -2.89 -0.75
H -0.79 -3.86 -0.28
C 2.58 1.29 -0.45
O 1.23 3.34 0.51
H 2.43 0.30 -0.87
S -0.16 -1.75 0.36
H 2.95 1.21 0.57
O -2.64 -0.32 -1.33
O 1.26 -1.97 0.36
H 0.80 0.55 1.32
S 1.03 2.20 -0.40
C -1.88 0.20 -0.56
H 3.27 1.86 -1.06
H 0.08 -0.17 -1.37
C 0.13 0.93 0.55
C -0.40 -0.14 -0.39
H -1.08 2.61 1.24
H -1.96 -2.63 -0.87

Structure: C[S@](=O)[C@H]1COC(=O)[C@@H]1S(C)(=O)=O

23
C6H10O5S2
C -0.06 -0.13 0.49
H -0.94 -2.80 1.45
H -0.89 -3.73 -0.09
H 3.02 1.41 -1.90
S -0.75 -1.48 -0.48
C 2.00 1.05 -1.75
C -0.46 -2.92 0.48
H -0.80 2.95 0.91
S 1.32 2.06 -0.44
H 0.99 -0.34 0.71
H 0.61 -3.05 0.59
C -0.26 1.18 -0.26
H 2.00 0.00 -1.46
C -1.22 1.98 0.64
O -1.41 1.23 1.84
H 1.41 1.20 -2.66
H -2.19 2.12 0.17
H -0.67 1.04 -1.26
O -2.16 -1.24 -0.58
O 2.10 1.75 0.79
O -0.87 -0.76 2.69
C -0.81 0.04 1.80
O 0.05 -1.55 -1.68

Structure: C[S@](=O)[C@@H]1COC(=O)[C@H]1S(C)(=O)=O

23
C6H10O5S2
H 0.52 -0.77 -1.87
H 0.80 0.32 1.87
H -2.59 -1.15 2.38
C 1.37 -0.42 1.32
H 1.07 -2.08 0.01
O -0.51 -3.08 1.74
C 0.53 -1.18 0.30
S -0.75 0.98 -0.94
H 1.90 -1.08 2.00
H -1.80 0.21 1.54
C 1.91 0.45 -0.73
C -1.64 -0.75 2.03
O -0.53 1.85 0.18
O 2.35 0.28 0.52
S -1.02 -1.98 0.88
O -1.99 0.27 -1.05
H -0.62 1.19 -3.27
H -1.20 2.66 -2.43
O 2.50 1.07 -1.57
H 0.55 2.26 -2.42
C -0.46 1.86 -2.43
C 0.56 -0.25 -0.92
H -0.95 -0.67 2.86

Structure: C[S@](=O)[C@@H]1COC(=O)[C@@H]1S(C)(=O)=O

20
C10H8ClF
C -0.14 1.97 -2.03
H -0.14 -4.38 -0.26
F -0.10 4.31 -2.01
C 0.00 -1.73 0.39
H 0.16 -2.72 2.32
C 0.07 3.19 0.05
C -0.03 -4.14 0.79
C -0.09 0.77 -1.33
H 0.19 -0.34 1.93
Cl 0.02 -5.52 1.82
H -0.24 1.99 -3.10
C 0.11 1.98 0.74
H -0.16 -0.16 -1.87
C -0.06 3.16 -1.33
C 0.08 -0.47 0.86
C 0.03 0.76 0.07
H 0.13 4.14 0.56
H -0.11 -1.92 -0.67
H 0.21 1.99 1.81
C 0.05 -2.89 1.26

Structure: Fc1ccc(/C=C/C=C/Cl)cc1